Bonds broken and formed (computed, isolated molecules, 298.15 K, bond dissociation enthalpies in kJ/mol, machine-learned potential, ±2 kJ/mol)

O=[N+]([O-])c1cncc(Cl)c1 + ClCl -> Cl + O=[N+]([O-])c1cnc(Cl)c(Cl)c1: ΔH -117.3 kJ/mol
  broken: H-C in O=[N+]([O-])c1cncc(Cl)c1 458.3, Cl-Cl in ClCl 242.0
  formed: H-Cl in Cl 431.1, C-Cl in O=[N+]([O-])c1cnc(Cl)c(Cl)c1 386.5